**Geometry (computed, isolated molecules, Å, at the energy minimum)**

COc1nc(CO)c[nH]1, C5H8N2O2:

17
COc1nc(CO)c[nH]1 C5H8N2O2
O 2.296 -1.703 -0.909
N 0.320 0.254 -0.025
C 1.647 -1.808 0.349
H -2.723 -0.363 0.615
C -0.935 0.595 0.072
C -0.903 -1.517 0.666
N -1.730 -0.416 0.490
H -0.106 2.446 -1.583
H 2.292 -1.407 1.137
H -1.127 3.671 -0.778
C -0.552 2.763 -0.643
O -1.484 1.783 -0.184
H 1.491 -2.867 0.542
H 2.208 -0.784 -1.179
H -1.278 -2.471 0.985
C 0.347 -1.085 0.352
H 0.235 2.910 0.093

Rotational constants (GHz): 3.109, 1.120, 0.856

CCOc1c(S(N)(=O)=O)nnn1C, C5H10N4O3S:

23
CCOc1c(S(N)(=O)=O)nnn1C C5H10N4O3S
N -2.227 -0.350 -1.585
C -0.276 -0.318 -0.520
H -1.331 -1.988 -3.199
H 1.203 -0.336 1.667
O -0.096 2.640 1.157
H -2.717 2.858 0.814
C -0.513 -1.821 -2.507
O 0.979 -0.714 -0.354
H 3.079 -1.760 0.821
N -0.973 -0.847 -1.543
H 1.715 0.974 0.589
C -1.168 0.549 0.087
H 3.695 -0.249 1.499
O -0.823 0.790 2.633
H 0.355 -1.438 -3.035
H 3.588 -0.449 -0.253
H -0.251 -2.748 -2.004
C 3.104 -0.680 0.693
H -3.207 1.609 1.814
C 1.714 -0.105 0.734
N -2.485 2.288 1.616
S -1.021 1.605 1.480
N -2.343 0.490 -0.604

Rotational constants (GHz): 0.911, 0.669, 0.421

CCN1CC[C@H](OC)C1, C7H15NO:

24
CCN1CC[C@H](OC)C1 C7H15NO
C -0.305 -1.434 -0.883
H -3.806 -0.899 -0.374
H -1.772 -1.034 0.689
H 3.076 0.319 0.363
H 2.062 1.672 -0.144
O -2.144 0.223 -0.887
H -0.509 0.777 1.567
C 1.037 -0.715 -0.880
H -0.693 -1.606 -1.885
H -2.941 -1.456 -1.821
H 1.891 -1.379 -1.002
H 3.103 2.068 2.092
H -0.212 -2.392 -0.375
H -3.890 0.041 -1.882
N 1.056 -0.086 0.435
C -3.247 -0.572 -1.256
H 1.068 0.042 -1.681
H 2.299 0.625 2.726
H -0.322 1.452 -0.067
C -0.260 0.532 0.537
H 1.350 2.027 2.225
C 2.228 1.427 1.993
C -1.220 -0.486 -0.081
C 2.152 0.853 0.590

Rotational constants (GHz): 3.837, 0.871, 0.765

O=C/C=C/[C@H]1C[C@@H]1[SiH3], C6H10OSi:

18
O=C/C=C/[C@H]1C[C@@H]1[SiH3] C6H10OSi
H 1.356 -0.006 -3.620
C -0.085 -0.221 -2.008
C 0.720 0.393 -1.129
C 0.349 -0.402 -3.393
Si 0.067 -0.695 2.842
H 0.591 0.564 3.414
C 0.427 0.655 0.290
H 1.218 1.152 0.833
H -1.720 1.027 -0.067
C -0.407 -0.346 1.087
H 1.114 -1.733 2.912
H -1.094 1.736 1.493
H -0.764 -1.176 0.490
H 1.684 0.737 -1.490
H -1.065 -0.603 -1.749
C -0.978 0.994 0.717
O -0.313 -0.940 -4.254
H -1.099 -1.137 3.631

Rotational constants (GHz): 5.132, 0.613, 0.599

O=C/C=C\[C@H]1C[C@H]1[SiH3], C6H10OSi:

18
O=C/C=C\[C@H]1C[C@H]1[SiH3] C6H10OSi
Si 0.354 -0.708 2.401
C -0.716 2.200 -2.024
H -1.565 1.498 -2.035
H 1.178 -1.984 -0.235
H 1.530 0.470 -0.067
C -0.574 -1.157 0.857
O -0.793 3.254 -2.621
H -0.109 0.580 2.953
H -1.599 -1.468 1.023
H -0.423 -2.636 -0.806
C 0.596 0.643 -0.592
H -1.294 -0.340 -1.061
C 0.471 1.799 -1.265
H 1.798 -0.611 2.105
H 1.283 2.514 -1.269
C -0.390 -0.441 -0.481
C 0.107 -1.849 -0.294
H 0.146 -1.765 3.410

Rotational constants (GHz): 3.792, 0.728, 0.668

O=C/C=C\[C@H]1C[C@@H]1[SiH3], C6H10OSi:

18
O=C/C=C\[C@H]1C[C@@H]1[SiH3] C6H10OSi
H 0.226 2.099 1.334
H 3.183 -0.154 -1.355
H -2.947 -0.646 -1.290
C 0.142 0.127 0.328
C 2.310 -0.492 -0.813
H 1.536 1.437 -0.667
H -0.043 -0.891 0.638
C -1.089 0.950 -0.042
C 1.378 0.392 -0.417
H -0.830 0.875 2.174
C 2.249 -1.933 -0.563
Si -2.738 0.109 -0.039
H 1.366 -2.313 -0.025
H -2.750 -0.829 1.103
O 3.115 -2.703 -0.924
C -0.365 1.199 1.253
H -3.835 1.084 0.120
H -0.909 1.688 -0.815

Rotational constants (GHz): 3.589, 0.700, 0.628